Enthalpies of isomers (calculated, gas phase, 298.15 K, ±0.01 eV)

**C9H14O2**

isomer: relative enthalpy (eV)
C=C(C)C/C(O)=C/CC(C)=O: 0.000
C=C(C)C/C(O)=C\CC(C)=O: 0.113

**C12H17NO2**

CC(C)(C)C/C(=N\O)Oc1ccccc1: 0.000
CC(C)(C)C/C(=N/O)Oc1ccccc1: 0.039

**C9H11NO2Si**

O=C(/C=C/c1ccncc1)OC[SiH3]: 0.000
O=C(/C=C\c1ccncc1)OC[SiH3]: 0.213